**Geometry of CCCC(=O)NCCN, C6H14N2O, computed (gas phase, Å, at the energy minimum)**

Rotational constants (GHz): 2.640, 0.816, 0.726

23
C6H14N2O
N -0.71 -1.94 -2.40
H -1.50 1.52 0.39
O 0.52 -0.41 2.09
H -0.38 -1.80 -3.35
H 0.77 -2.25 0.63
H -0.35 3.38 1.61
H 0.89 -3.18 -1.67
H -0.79 -2.90 0.13
C 1.08 2.50 0.26
C 0.15 2.42 1.46
H 1.62 1.56 0.12
H 0.53 2.72 -0.65
C -0.27 -0.04 1.24
H -1.33 -2.74 -2.42
C -0.91 1.33 1.29
N -0.63 -0.81 0.18
H -1.58 1.33 2.14
H -1.21 -0.43 -0.54
H 0.72 2.20 2.36
H 1.17 -1.44 -1.68
C -0.05 -2.11 -0.07
H 1.83 3.29 0.39
C 0.42 -2.21 -1.50